Calculated positions (Å), relaxed molecules. Atoms in no particular order

atom,x (Å),y (Å),z (Å)
H1,0.114,-0.299,-3.015
C2,0.348,0.930,1.988
H3,-1.446,-0.638,1.010
H4,-1.696,0.168,-1.361
H5,1.429,2.579,0.201
H6,1.366,2.031,3.440
H7,-1.644,-2.037,-2.530
H8,0.150,-1.302,0.603
O9,0.035,0.759,0.676
H10,-0.117,0.252,2.694
C11,-0.563,-0.501,0.379
C12,-0.891,-1.852,-1.781
C13,-0.925,-0.530,-1.067
C14,1.165,1.905,2.389
H15,-0.594,-2.721,-1.210
C16,0.156,-0.813,-2.067
H17,1.150,-0.980,-1.681
S18,1.961,3.053,1.333

Bonds of each atom but hydrogen, with their lengths:
C2: O9 1.360, H10 1.084, C14 1.334
O9: C2 1.360, C11 1.426
C11: H3 1.094, H8 1.096, O9 1.426, C13 1.491
C12: H7 1.078, C13 1.503, H15 1.081, C16 1.503
C13: H4 1.081, C11 1.491, C12 1.503, C16 1.500
C14: C2 1.334, H6 1.077, S18 1.751
C16: H1 1.079, C12 1.503, C13 1.500, H17 1.079
S18: H5 1.338, C14 1.751

Double bond: C2=C14

C14=C2 Z: S18 and O9 on the same side

SMILES: S/C=C\OCC1CC1

Atoms in the order of the SMILES: S18, C14, C2, O9, C11, C13, C12, C16

---

atom,x (Å),y (Å),z (Å)
O1,0.066,1.562,-0.335
N2,-0.275,-0.382,-1.381
C3,0.187,0.195,-0.190
C4,-0.515,-0.360,1.026
H5,0.197,0.014,-2.182
H6,-0.374,-1.437,1.091
H7,-1.575,-0.132,0.935
H8,0.537,1.981,0.389
Cl9,2.030,-0.152,0.093
H10,-0.165,-1.384,-1.378
H11,-0.115,0.094,1.929

Bonds of each atom but hydrogen, with their lengths:
O1: C3 1.380, H8 0.960
N2: C3 1.402, H5 1.011, H10 1.008
C3: O1 1.380, N2 1.402, C4 1.510, Cl9 1.897
C4: C3 1.510, H6 1.088, H7 1.088, H11 1.087
Cl9: C3 1.897

SMILES: C[C@@](N)(O)Cl

Atoms in the order of the SMILES: C4, C3, N2, O1, Cl9

---

atom,x (Å),y (Å),z (Å)
H1,3.211,-0.633,0.047
C2,1.417,-1.074,0.935
H3,3.030,-2.264,0.624
H4,-1.058,-2.046,1.565
H5,-1.125,-0.344,-2.743
C6,-2.494,-1.085,0.750
C7,0.957,0.375,0.770
O8,-3.669,-0.864,0.639
H9,2.593,2.345,-1.595
H10,-2.705,1.315,-0.704
C11,-0.551,0.480,1.003
O12,0.717,-1.940,1.445
H13,1.460,0.927,1.571
O14,-2.034,-2.031,1.578
H15,-2.248,1.082,-3.085
N16,2.669,-1.333,0.517
H17,0.944,0.566,-1.434
C18,2.306,1.939,-0.636
H19,-0.835,1.532,0.954
C20,1.403,0.963,-0.537
C21,-1.411,-0.321,-0.008
H22,-0.755,0.141,2.017
H23,-0.788,-1.075,-0.496
C24,-1.783,0.429,-2.363
C25,-2.022,0.553,-1.060
H26,2.767,2.367,0.246

Bonds of each atom but hydrogen, with their lengths:
C2: C7 1.529, O12 1.225, N16 1.345
C6: O8 1.201, O14 1.339, C21 1.527
C7: C2 1.529, C11 1.530, H13 1.095, C20 1.501
O8: C6 1.201
C11: C7 1.530, H19 1.091, C21 1.550, H22 1.088
O12: C2 1.225
O14: H4 0.976, C6 1.339
N16: H1 1.002, C2 1.345, H3 1.004
C18: H9 1.080, C20 1.333, H26 1.083
C20: C7 1.501, H17 1.083, C18 1.333
C21: C6 1.527, C11 1.550, H23 1.093, C25 1.498
C24: H5 1.084, H15 1.079, C25 1.331
C25: H10 1.083, C21 1.498, C24 1.331

Double bonds: C2=O12, C6=O8, C18=C20, C24=C25

C7 [C@@H]: H13, C11, C2 clockwise seen from C20
C21 [C@H]: H23, C25, C6 anticlockwise seen from C11

SMILES: C=C[C@@H](C[C@H](C=C)C(=O)O)C(N)=O

Atoms in the order of the SMILES: C18, C20, C7, C11, C21, C25, C24, C6, O8, O14, C2, N16, O12